Calculated positions (Å), a relaxed molecule. Atoms in the order of the SMILES, hydrogens last

22
C5H13NO3
C -0.607 0.771 2.902
O -0.941 -0.250 1.980
C 0.171 -0.915 1.432
C 0.657 -0.324 0.115
N 1.722 -1.165 -0.377
O 1.068 1.014 0.379
C -0.462 -0.302 -0.910
O 0.050 0.351 -2.057
C -0.935 0.505 -3.056
H -0.013 0.362 3.726
H -0.052 1.577 2.425
H -1.544 1.150 3.298
H -0.124 -1.946 1.244
H 1.011 -0.921 2.137
H 2.549 -1.029 0.189
H 1.953 -0.898 -1.326
H 1.128 1.451 -0.478
H -1.314 0.245 -0.501
H -0.767 -1.325 -1.156
H -1.314 -0.467 -3.383
H -0.469 1.009 -3.897
H -1.772 1.106 -2.690

Bonds of each atom but hydrogen, with their lengths:
C1: O2 1.416, H10 1.095, H11 1.089, H12 1.086
O2: C1 1.416, C3 1.407
C3: O2 1.407, C4 1.523, H13 1.089, H14 1.097
C4: C3 1.523, N5 1.443, O6 1.424, C7 1.518
N5: C4 1.443, H15 1.011, H16 1.013
O6: C4 1.424, H17 0.964
C7: C4 1.518, O8 1.416, H18 1.092, H19 1.095
O8: C7 1.416, C9 1.411
C9: O8 1.411, H20 1.093, H21 1.086, H22 1.093

SMILES: COCC(N)(O)COC